Geometry and vibrations, computed (gas phase, Å, at the energy minimum)

**CS[C@@H]1CC[C@@H]2NCN[C@@H]21, C7H14N2S**

24
C7H14N2S
H -2.539 0.799 -1.454
H -1.144 0.720 2.721
C -0.321 -0.763 -1.359
H 1.567 -1.069 -2.404
H -1.551 2.267 -1.628
H 1.212 -2.272 -1.158
H -1.311 -0.948 0.604
H 1.921 0.658 -0.684
C -0.580 -0.307 0.113
H 0.851 -1.410 1.278
H -0.176 -0.543 3.536
H 2.793 -0.737 -0.035
H -1.010 -1.560 -1.655
S 1.168 0.809 2.065
N -0.535 0.473 -2.118
C 1.139 -1.212 -1.413
C 0.796 -0.425 0.807
H -0.349 1.705 0.226
H -0.055 1.144 4.059
C -0.194 0.492 3.200
N -1.107 1.060 0.032
C -1.530 1.217 -1.343
H -0.857 0.271 -3.057
C 1.813 -0.370 -0.334

Frequencies (harmonic, cm-1): 71, 91, 148, 186, 196, 216, 289, 326, 383, 414, 562, 588, 631, 737, 756, 758, 823, 861, 883, 917, 942, 960, 979, 984, 992, 995, 1040, 1052, 1080, 1115, 1163, 1165, 1176, 1213, 1241, 1255, 1278, 1308, 1317, 1335, 1345, 1353, 1361, 1363, 1400, 1430, 1474, 1476, 1486, 1497, 1499, 1534, 2970, 3005, 3031, 3040, 3042, 3057, 3062, 3104, 3107, 3119, 3130, 3147, 3491, 3526
Zero-point energy: 559.1 kJ/mol
Entropy at 298.15 K (vibrations below 60 cm^-1 counted as 60): 405.1 J/(mol K)
Rotational constants (GHz): 1.936, 0.928, 0.727

**CS[C@@H]1CC[C@@H]2NCN[C@H]21, C7H14N2S**

24
C7H14N2S
N -1.339 -0.144 0.977
H -1.583 1.154 2.630
N 0.488 0.781 2.309
H 0.311 1.845 0.540
H -2.471 -0.660 -2.391
H 2.245 -0.473 -1.627
C -0.063 -0.225 0.278
H -1.886 0.592 0.544
C 0.144 -0.006 -1.205
C 1.664 0.366 -1.246
H -2.184 -1.736 -0.999
C -1.957 -1.557 -2.047
S -0.179 -1.402 -2.294
H -2.290 -2.403 -2.643
H 1.825 1.201 -1.924
H 0.420 -1.172 0.549
C 2.097 0.722 0.214
H 2.636 -0.112 0.666
H -0.460 0.842 -1.542
H 1.063 0.028 2.672
H 2.737 1.599 0.252
C -0.932 0.332 2.338
C 0.751 0.899 0.882
H -1.036 -0.469 3.067

Frequencies (harmonic, cm-1): 61, 96, 115, 151, 176, 194, 260, 290, 347, 445, 492, 558, 627, 709, 735, 760, 829, 850, 876, 925, 936, 965, 983, 987, 996, 1004, 1011, 1056, 1135, 1150, 1153, 1178, 1186, 1210, 1238, 1268, 1285, 1298, 1308, 1330, 1358, 1363, 1381, 1384, 1394, 1452, 1472, 1476, 1490, 1497, 1514, 1528, 2984, 3000, 3027, 3040, 3052, 3063, 3067, 3110, 3110, 3127, 3129, 3150, 3494, 3500
Zero-point energy: 558.3 kJ/mol
Entropy at 298.15 K (vibrations below 60 cm^-1 counted as 60): 415.0 J/(mol K)
Rotational constants (GHz): 1.879, 0.879, 0.634

**CS[C@@H]1CC[C@@H]2O[C@@H](C=O)[C@@](NC(C)=O)(C(F)F)[C@@H]2N1, C12H18F2N2O3S**

38
C12H18F2N2O3S
H -2.059 0.398 0.023
H -0.733 -3.182 -1.292
H 1.993 -2.398 -0.235
H 0.068 0.246 -1.340
C 0.945 -1.279 -2.432
C -1.348 1.704 1.400
N -1.149 0.683 0.367
H 1.373 1.527 0.340
H 0.749 -0.257 2.719
H -1.500 2.820 -1.333
O 1.228 -2.468 -2.481
C -1.046 -2.490 -0.516
H -0.002 2.397 2.923
O 1.035 -2.924 2.722
H -2.367 4.337 -1.037
H -0.762 4.098 -0.334
H 2.237 -0.467 -3.901
C 1.205 -0.344 -3.585
H 2.081 1.660 1.942
H -1.102 -1.030 1.625
C 0.008 2.285 1.839
H -1.855 1.272 2.273
H 0.564 -0.635 -4.415
C 0.840 -0.058 1.650
C 0.023 -1.465 -0.154
O 1.878 -0.879 1.116
H 0.145 3.282 1.424
F -2.155 -1.824 -0.947
C -1.692 3.602 -0.605
F -1.422 -3.193 0.584
N 0.371 -0.716 -1.339
C 1.172 1.396 1.403
H 1.020 0.698 -3.336
C 1.049 -3.118 1.534
C 1.307 -2.013 0.519
S -2.539 2.939 0.840
C -0.463 -0.478 0.929
H 0.900 -4.126 1.113

Frequencies (harmonic, cm-1): 22, 36, 48, 66, 75, 81, 84, 101, 108, 119, 136, 146, 186, 220, 229, 235, 265, 285, 310, 334, 344, 352, 379, 424, 447, 471, 527, 549, 573, 577, 609, 664, 690, 705, 712, 731, 754, 791, 831, 863, 873, 918, 932, 962, 974, 984, 991, 993, 1013, 1022, 1045, 1062, 1077, 1083, 1110, 1117, 1148, 1153, 1165, 1168, 1194, 1205, 1219, 1241, 1279, 1308, 1310, 1322, 1338, 1346, 1355, 1357, 1369, 1390, 1403, 1407, 1408, 1410, 1412, 1415, 1462, 1472, 1479, 1490, 1491, 1497, 1508, 1533, 1729, 1786, 2953, 2972, 3023, 3050, 3053, 3059, 3062, 3064, 3105, 3106, 3117, 3139, 3142, 3149, 3151, 3152, 3505, 3578
Zero-point energy: 803.8 kJ/mol
Entropy at 298.15 K (vibrations below 60 cm^-1 counted as 60): 621.4 J/(mol K)
Rotational constants (GHz): 0.416, 0.244, 0.214

**CS[C@@H]1CC[C@@H]2O[C@@H](C=O)[C@](NC(C)=O)(C(F)F)[C@H]2N1, C12H18F2N2O3S**

38
C12H18F2N2O3S
F -2.620 1.508 0.683
F -0.933 2.534 -0.248
C 2.801 1.796 2.442
H -0.408 -3.684 -0.497
C -0.334 -1.651 0.213
C -1.318 1.837 0.865
H -1.574 -0.197 -0.698
N 0.436 0.041 -1.350
H 2.970 2.747 2.938
H 0.327 0.993 -1.678
H -0.474 -0.256 4.164
O 0.524 1.875 3.192
H 1.414 -2.502 -1.647
H 3.205 1.003 3.072
C -0.546 -0.253 -0.324
C -0.586 -2.673 -0.861
H 1.103 -0.673 -3.170
C -1.050 -0.453 2.007
H 0.230 -2.995 -2.851
O 0.859 -1.356 3.130
H -1.231 2.490 1.727
H 3.311 1.778 1.482
H -1.943 1.215 -4.587
H -2.029 -0.125 2.354
H -1.620 -2.607 -1.201
H -0.186 1.211 -4.381
H 0.695 -1.749 0.578
C 1.322 1.568 2.314
H 1.566 0.676 0.467
C 0.295 -0.886 -2.469
N 0.910 0.951 1.182
C 0.392 -2.339 -1.997
S -1.269 -0.718 -3.419
H -1.259 1.675 -3.028
O -1.233 -1.683 1.308
C -1.136 1.016 -3.886
C -0.146 -0.693 3.211
C -0.465 0.577 0.961

Frequencies (harmonic, cm-1): 40, 51, 62, 68, 74, 83, 96, 114, 130, 146, 154, 165, 189, 215, 229, 249, 285, 318, 326, 341, 350, 374, 379, 420, 462, 483, 512, 538, 554, 569, 587, 632, 660, 681, 702, 743, 762, 810, 849, 864, 866, 897, 926, 959, 975, 977, 983, 992, 1015, 1024, 1035, 1063, 1065, 1088, 1100, 1106, 1125, 1143, 1171, 1178, 1194, 1220, 1225, 1259, 1275, 1300, 1310, 1322, 1341, 1348, 1358, 1366, 1376, 1379, 1403, 1404, 1408, 1412, 1421, 1447, 1477, 1477, 1482, 1490, 1494, 1499, 1506, 1544, 1721, 1770, 3000, 3009, 3032, 3035, 3046, 3056, 3059, 3071, 3097, 3106, 3115, 3118, 3136, 3144, 3158, 3163, 3516, 3588
Zero-point energy: 805.3 kJ/mol
Entropy at 298.15 K (vibrations below 60 cm^-1 counted as 60): 610.9 J/(mol K)
Rotational constants (GHz): 0.492, 0.246, 0.216

**CS[C@@H]1CC[C@@H]2OCC[C@]2(C(=O)O)O1, C9H14O4S**

28
C9H14O4S
C -0.114 1.972 -1.099
H -1.550 -1.294 0.968
C 0.059 -0.316 -1.611
H 2.065 -1.012 2.726
O -0.453 0.447 0.676
H -0.379 -0.269 -2.610
H 0.402 -2.797 0.757
H 1.845 2.180 -2.045
O -2.973 0.856 0.137
C 1.334 -0.284 3.065
O 1.381 0.215 -1.620
H -0.880 -2.198 -1.281
C -2.237 0.614 -0.958
C 0.101 -1.744 -1.114
O -2.729 0.441 -2.037
H 0.826 -2.301 -1.705
H 1.489 -0.093 4.124
C -0.532 -0.915 1.127
H -2.354 0.956 0.877
C 0.451 -1.782 0.368
H 1.439 0.647 2.515
C -0.730 0.633 -0.712
H -0.285 2.731 -0.338
H 1.904 1.726 -0.330
S -0.350 -0.909 2.910
C 1.356 1.599 -1.265
H -0.549 2.299 -2.042
H 1.462 -1.403 0.517

Frequencies (harmonic, cm-1): 52, 64, 80, 94, 127, 148, 166, 202, 222, 234, 289, 323, 373, 383, 417, 450, 503, 564, 604, 687, 716, 726, 729, 756, 794, 809, 848, 890, 910, 939, 964, 978, 992, 1000, 1023, 1044, 1062, 1095, 1113, 1136, 1147, 1189, 1213, 1218, 1244, 1250, 1283, 1305, 1332, 1348, 1354, 1360, 1384, 1387, 1396, 1401, 1411, 1476, 1482, 1486, 1490, 1494, 1534, 1840, 2994, 3040, 3048, 3056, 3056, 3068, 3075, 3098, 3104, 3123, 3138, 3151, 3154, 3672
Zero-point energy: 605.9 kJ/mol
Entropy at 298.15 K (vibrations below 60 cm^-1 counted as 60): 485.5 J/(mol K)
Rotational constants (GHz): 0.868, 0.531, 0.444

**CS[C@@H]1CC[C@H]2OCC[C@]2(C(=O)O)O1, C9H14O4S**

28
C9H14O4S
H -1.631 1.185 4.221
C -1.253 -0.981 -0.953
O 0.350 2.431 -1.646
H 3.088 -1.218 -1.842
C -1.913 -0.228 0.216
C 2.253 0.064 -0.238
O 0.182 1.002 0.684
H -2.053 -0.201 3.209
C 2.412 -1.278 -0.994
H 0.316 -1.511 0.381
H 2.911 0.840 -0.620
H -1.676 -1.980 -1.049
C 0.206 -1.021 -0.596
O 0.851 0.648 -2.863
H 2.434 -0.053 0.828
S -1.895 1.906 2.002
O 1.105 -1.627 -1.515
H -1.451 1.832 -0.267
C -1.448 0.700 3.265
C 0.615 1.264 -1.694
H -1.409 -0.455 -1.897
C 0.768 0.387 -0.430
C -1.243 1.114 0.530
H -0.391 0.458 3.188
H 0.965 -0.307 -2.696
H 2.743 -2.074 -0.328
H -2.963 -0.032 0.004
H -1.872 -0.863 1.103

Frequencies (harmonic, cm-1): 58, 66, 104, 135, 149, 159, 208, 215, 236, 276, 300, 328, 363, 390, 413, 476, 512, 548, 574, 673, 686, 732, 759, 784, 802, 830, 860, 869, 920, 942, 957, 966, 975, 984, 1005, 1038, 1082, 1100, 1135, 1153, 1176, 1192, 1207, 1219, 1242, 1269, 1290, 1307, 1317, 1343, 1346, 1357, 1363, 1383, 1389, 1429, 1443, 1479, 1486, 1496, 1503, 1516, 1532, 1839, 2985, 3051, 3053, 3055, 3063, 3066, 3085, 3108, 3119, 3130, 3142, 3148, 3152, 3518
Zero-point energy: 607.5 kJ/mol
Entropy at 298.15 K (vibrations below 60 cm^-1 counted as 60): 474.1 J/(mol K)
Rotational constants (GHz): 1.099, 0.454, 0.419